**Tautomers (computed, isolated molecules, 298.15 K, ±0.6 kcal/mol)**

{"tautomer_a": "NC(=O)c1cc(Cc2ccccc2)[nH]n1", "tautomer_b": "N=C(O)c1cc(Cc2ccccc2)n[nH]1", "delta_h_a_to_b_kcal_per_mol": 13.7, "delta_g_a_to_b_kcal_per_mol": 14.2, "b_at_equilibrium": "<1"}
{"tautomer_a": "NC(=O)c1cc(Cc2ccccc2)[nH]n1", "tautomer_b": "N=C(O)c1cc(Cc2ccccc2)[nH]n1", "delta_h_a_to_b_kcal_per_mol": 12.6, "delta_g_a_to_b_kcal_per_mol": 13.3, "b_at_equilibrium": "<1"}
{"tautomer_a": "NC(=O)c1cc(Cc2ccccc2)[nH]n1", "tautomer_b": "N=C(O)C1C=C(Cc2ccccc2)N=N1", "delta_h_a_to_b_kcal_per_mol": 42.4, "delta_g_a_to_b_kcal_per_mol": 42.7, "b_at_equilibrium": "<1"}
{"tautomer_a": "NC(=O)c1cc(Cc2ccccc2)[nH]n1", "tautomer_b": "NC(=O)C1C=C(Cc2ccccc2)N=N1", "delta_h_a_to_b_kcal_per_mol": 28.7, "delta_g_a_to_b_kcal_per_mol": 28.8, "b_at_equilibrium": "<1"}
{"tautomer_a": "CC(=O)Oc1cc(-c2ccccc2)c(CO)o1", "tautomer_b": "C=C(O)Oc1cc(-c2ccccc2)c(CO)o1", "delta_h_a_to_b_kcal_per_mol": 26.6, "delta_g_a_to_b_kcal_per_mol": 26.8, "b_at_equilibrium": "<1"}
{"tautomer_a": "C=CC1CCC(OC(C)=O)CC1N(C)C", "tautomer_b": "C=CC1CCC(OC(=C)O)CC1N(C)C", "delta_h_a_to_b_kcal_per_mol": 28.4, "delta_g_a_to_b_kcal_per_mol": 29.6, "b_at_equilibrium": "<1"}
{"tautomer_a": "CC(=O)C(O)N(C)C", "tautomer_b": "CC(O)C(=O)N(C)C", "delta_h_a_to_b_kcal_per_mol": -12.1, "delta_g_a_to_b_kcal_per_mol": -12.1, "b_at_equilibrium": ">99"}
{"tautomer_a": "CC(=O)C(O)N(C)C", "tautomer_b": "CC(O)=C(O)N(C)C", "delta_h_a_to_b_kcal_per_mol": 12.6, "delta_g_a_to_b_kcal_per_mol": 11.9, "b_at_equilibrium": "<1"}
{"tautomer_a": "CC(=O)C(O)N(C)C", "tautomer_b": "C=C(O)C(O)N(C)C", "delta_h_a_to_b_kcal_per_mol": 11.6, "delta_g_a_to_b_kcal_per_mol": 12.7, "b_at_equilibrium": "<1"}
{"tautomer_a": "NC(=O)c1ccc2ccc(F)nc2c1", "tautomer_b": "N=C(O)c1ccc2ccc(F)nc2c1", "delta_h_a_to_b_kcal_per_mol": 11.9, "delta_g_a_to_b_kcal_per_mol": 12.2, "b_at_equilibrium": "<1"}
{"tautomer_a": "c1ccc(Oc2cnn[nH]2)cc1", "tautomer_b": "c1ccc(Oc2cn[nH]n2)cc1", "delta_h_a_to_b_kcal_per_mol": -5.1, "delta_g_a_to_b_kcal_per_mol": -5.0, "b_at_equilibrium": ">99"}
{"tautomer_a": "c1ccc(Oc2cnn[nH]2)cc1", "tautomer_b": "c1ccc(Oc2c[nH]nn2)cc1", "delta_h_a_to_b_kcal_per_mol": -1.7, "delta_g_a_to_b_kcal_per_mol": -1.5, "b_at_equilibrium": 93}